**Computed geometry and vibrations (isolated molecules, Å, at the energy minimum)**

c1cc([C@H]2CO2)ncn1, C6H6N2O

Harmonic vibrations (cm^-1): 67, 139, 198, 317, 376, 417, 572, 588, 686, 791, 796, 862, 878, 915, 985, 1006, 1013, 1023, 1089, 1100, 1159, 1174, 1183, 1210, 1265, 1282, 1328, 1417, 1428, 1512, 1530, 1605, 1633, 3113, 3171, 3181, 3193, 3214, 3221
Zero-point energy: 72.4 kcal/mol
Entropy at 298.15 K (vibrations below 60 cm^-1 counted as 60): 352.7 J/(mol K)
Rotational constants (GHz): 4.660, 1.169, 0.997

15
C6H6N2O
H 0.27 2.39 -0.16
C -0.30 -0.94 -0.58
H -1.23 -2.88 -0.45
C -0.23 0.29 0.07
O 1.12 1.26 -1.75
H -2.21 -0.28 2.57
C 2.05 1.18 -0.67
C -1.12 -1.90 -0.00
C 0.61 1.40 -0.43
N -1.80 -1.68 1.12
H 0.24 -1.11 -1.50
N -0.92 0.53 1.19
C -1.66 -0.47 1.66
H 2.46 0.20 -0.49
H 2.72 2.02 -0.58

C[Si](C)(C)[C@H]1C(=O)N[C@H]1CC(=O)O, C8H15NO3Si

Harmonic vibrations (cm^-1): 36, 46, 67, 79, 87, 106, 140, 151, 157, 173, 186, 189, 214, 234, 256, 342, 369, 472, 480, 517, 543, 592, 635, 651, 664, 682, 695, 706, 717, 752, 789, 792, 861, 866, 874, 891, 897, 951, 1020, 1036, 1129, 1134, 1161, 1182, 1198, 1235, 1281, 1290, 1292, 1300, 1314, 1379, 1400, 1437, 1451, 1460, 1460, 1463, 1470, 1474, 1479, 1809, 1837, 3027, 3027, 3028, 3058, 3064, 3073, 3107, 3108, 3111, 3112, 3115, 3117, 3119, 3615, 3768
Zero-point energy: 141.5 kcal/mol
Entropy at 298.15 K (vibrations below 60 cm^-1 counted as 60): 537.2 J/(mol K)
Rotational constants (GHz): 1.042, 0.456, 0.363

28
C8H15NO3Si
N -0.03 -1.26 1.93
C -0.31 -3.33 -0.27
H 0.61 -1.80 -1.41
O -0.90 -3.88 -1.35
C 0.64 1.30 -2.07
O -0.06 0.79 3.10
C 0.61 3.17 0.36
H -1.08 -4.80 -1.12
H 1.96 0.55 0.96
H -0.27 -2.01 2.55
H -2.10 1.44 0.86
H 0.35 3.26 1.41
O -0.08 -3.95 0.73
H -2.17 0.45 -0.60
H 1.71 -1.82 0.83
Si 0.08 1.51 -0.30
C 0.21 0.07 2.17
H 1.73 1.29 -2.14
H 0.27 0.37 -2.51
H 0.28 2.12 -2.68
H -2.25 2.20 -0.72
C 0.02 -1.88 -0.49
H -0.92 -1.35 -0.67
C 0.92 0.24 0.82
H 1.69 3.30 0.27
H 0.13 3.99 -0.18
C -1.78 1.37 -0.18
C 0.76 -1.30 0.69

CN[C@H]1[C@H](NC(=O)CF)CN[C@H]1Sc1ccnnn1, C10H15FN6OS

Harmonic vibrations (cm^-1): 19, 35, 40, 52, 79, 106, 111, 122, 125, 157, 178, 193, 200, 240, 263, 293, 326, 335, 380, 424, 448, 454, 483, 502, 512, 560, 597, 623, 652, 681, 692, 756, 776, 791, 849, 853, 885, 925, 952, 967, 970, 1004, 1006, 1022, 1037, 1042, 1060, 1084, 1086, 1107, 1130, 1146, 1154, 1160, 1188, 1200, 1218, 1245, 1263, 1265, 1266, 1283, 1287, 1305, 1327, 1365, 1379, 1394, 1405, 1411, 1447, 1462, 1492, 1500, 1509, 1522, 1532, 1543, 1571, 1598, 1734, 2964, 2980, 3013, 3078, 3085, 3087, 3093, 3126, 3130, 3147, 3197, 3213, 3508, 3566, 3635
Zero-point energy: 168.9 kcal/mol
Entropy at 298.15 K (vibrations below 60 cm^-1 counted as 60): 582.0 J/(mol K)
Rotational constants (GHz): 0.866, 0.155, 0.140

34
C10H15FN6OS
H -1.60 -1.74 -1.55
N -2.82 -0.04 -0.14
C -0.85 -1.02 -1.25
H -5.69 1.14 0.18
N 2.92 -2.00 -0.36
H -1.45 1.08 -1.20
C 3.12 -0.76 -0.83
C -4.98 0.57 0.77
H 0.69 -2.27 -0.54
C 0.66 -0.47 0.41
H -5.11 0.81 1.83
H -0.31 -0.69 -2.14
C 4.30 -0.44 -1.50
H -0.08 1.95 2.85
H -0.98 2.42 0.61
S 1.92 0.48 -0.60
N 3.85 -2.94 -0.53
C -1.45 0.21 -0.55
H 1.48 1.71 2.04
C -3.58 0.95 0.36
C -0.51 0.49 0.65
H 4.49 0.55 -1.88
N 4.98 -2.70 -1.15
N 0.03 -1.57 -0.23
H -3.18 -0.98 -0.12
H 1.19 -0.79 1.31
N -0.14 1.88 0.72
C 5.20 -1.46 -1.63
H 6.15 -1.33 -2.14
O -3.21 2.11 0.47
H 0.71 3.29 2.00
H -1.01 0.14 1.57
C 0.51 2.22 1.98
F -5.23 -0.78 0.59

CN[C@H]1[C@H](NC(=O)CF)CN[C@@H]1Sc1ccnnn1, C10H15FN6OS

Harmonic vibrations (cm^-1): 9, 34, 42, 52, 60, 84, 101, 116, 122, 157, 166, 186, 226, 241, 258, 276, 300, 336, 384, 400, 442, 480, 487, 498, 506, 542, 604, 635, 668, 682, 729, 762, 788, 791, 842, 850, 886, 942, 955, 972, 980, 1005, 1008, 1015, 1018, 1038, 1044, 1082, 1086, 1096, 1129, 1144, 1153, 1162, 1174, 1182, 1200, 1238, 1255, 1259, 1264, 1284, 1289, 1302, 1329, 1360, 1374, 1391, 1406, 1410, 1441, 1467, 1486, 1492, 1503, 1519, 1526, 1548, 1564, 1596, 1741, 2968, 2993, 3021, 3039, 3086, 3097, 3108, 3136, 3141, 3146, 3200, 3215, 3524, 3558, 3614
Zero-point energy: 168.7 kcal/mol
Entropy at 298.15 K (vibrations below 60 cm^-1 counted as 60): 588.7 J/(mol K)
Rotational constants (GHz): 0.566, 0.187, 0.164

34
C10H15FN6OS
H -4.39 -2.00 4.35
H 0.63 3.01 -0.09
C 1.10 1.11 -1.06
N -4.16 0.51 2.32
H -0.50 2.50 -1.38
H 0.85 -1.78 -3.27
H -1.90 0.13 -0.67
H 5.15 0.44 0.53
H -1.23 -0.71 -2.54
C 4.21 -0.07 0.74
N -4.62 -0.27 3.26
C -3.96 -1.41 3.55
C 3.25 0.20 -0.40
H -2.28 -2.70 3.13
N -3.06 0.22 1.63
C 0.54 -0.76 -3.53
H 1.92 1.03 0.90
C -0.92 0.12 -0.18
H 0.06 -0.77 -4.51
C -2.82 -1.78 2.89
S -0.95 -1.28 0.98
F 3.73 0.38 1.95
H 1.44 -0.16 -3.60
N 2.13 0.87 -0.08
C 0.13 2.15 -0.55
H 4.38 -1.14 0.80
H 1.57 1.37 -2.01
H 0.77 -1.03 -1.00
N -0.60 1.38 0.45
H -1.44 1.82 0.81
O 3.53 -0.18 -1.53
N -0.38 -0.17 -2.56
C -2.39 -0.91 1.90
C 0.19 -0.13 -1.23